**Calculated conformers (gas phase, atoms numbered as in the SMILES, hydrogens last, ±0.1 kcal/mol)**

C1CCC(C[C@@H](Cc2nnno2)/N=N/[C@@H]2CCCS2)C1:

conformer: shape | ΔE (kcal/mol)
- 1: C3-C4-C5-C6 -178°; C4-C5-C6-C7 180°; C5-C6-C7-C8 -178°; C6-C7-C8-N9 18°; C5-C6-N13-N14 107° | 0.00
- 2: C3-C4-C5-C6 -59°; C4-C5-C6-C7 -177°; C5-C6-C7-C8 -62°; C6-C7-C8-N9 118°; C5-C6-N13-N14 115° | 0.23
- 3: C3-C4-C5-C6 178°; C4-C5-C6-C7 -53°; C5-C6-C7-C8 -174°; C6-C7-C8-N9 21°; C5-C6-N13-N14 82° | 2.06
- 4: C3-C4-C5-C6 -180°; C4-C5-C6-C7 -48°; C5-C6-C7-C8 -61°; C6-C7-C8-N9 -31°; C5-C6-N13-N14 81° | 2.50
- 5: C3-C4-C5-C6 68°; C4-C5-C6-C7 169°; C5-C6-C7-C8 -70°; C6-C7-C8-N9 -21°; C5-C6-N13-N14 -60° | 2.89

C1CCC(C[C@@H](Cc2nnno2)/N=N/[C@H]2CCCS2)C1:

- 1: C3-C4-C5-C6 -178°; C4-C5-C6-C7 -180°; C5-C6-C7-C8 -62°; C6-C7-C8-N9 -69°; C5-C6-N13-N14 122° | 0.00
- 2: C3-C4-C5-C6 177°; C4-C5-C6-C7 63°; C5-C6-C7-C8 177°; C6-C7-C8-N9 -125°; C5-C6-N13-N14 129° | 0.08
- 3: C3-C4-C5-C6 -177°; C4-C5-C6-C7 -178°; C5-C6-C7-C8 -177°; C6-C7-C8-N9 76°; C5-C6-N13-N14 130° | 0.66
- 4: C3-C4-C5-C6 65°; C4-C5-C6-C7 163°; C5-C6-C7-C8 -71°; C6-C7-C8-N9 -13°; C5-C6-N13-N14 129° | 0.71
- 5: C3-C4-C5-C6 -64°; C4-C5-C6-C7 166°; C5-C6-C7-C8 179°; C6-C7-C8-N9 -128°; C5-C6-N13-N14 137° | 0.76

C1CCN[C@@H]2CC[C@@H](CC[C@@H]3CCCN3)[C@@H]2CC1:

- 1: C7-C8-C9-C10 -62°; C8-C9-C10-C11 -176°; C9-C10-C11-C12 -63° | 0.00
- 2: C7-C8-C9-C10 -67°; C8-C9-C10-C11 -63°; C9-C10-C11-C12 81° | 0.71
- 3: C7-C8-C9-C10 -132°; C8-C9-C10-C11 -178°; C9-C10-C11-C12 -177° | 1.12
- 4: C7-C8-C9-C10 67°; C8-C9-C10-C11 -170°; C9-C10-C11-C12 -65° | 1.45
- 5: C7-C8-C9-C10 -68°; C8-C9-C10-C11 -60°; C9-C10-C11-C12 80° | 1.51

C1CCN[C@@H]2CC[C@@H](CC[C@H]3CCCN3)[C@@H]2CC1:

- 1: C7-C8-C9-C10 -176°; C8-C9-C10-C11 68°; C9-C10-C11-C12 64° | 0.00
- 2: C7-C8-C9-C10 -63°; C8-C9-C10-C11 178°; C9-C10-C11-C12 177° | 0.05
- 3: C7-C8-C9-C10 -68°; C8-C9-C10-C11 178°; C9-C10-C11-C12 63° | 0.87
- 4: C7-C8-C9-C10 55°; C8-C9-C10-C11 171°; C9-C10-C11-C12 176° | 0.98
- 5: C7-C8-C9-C10 -61°; C8-C9-C10-C11 -77°; C9-C10-C11-C12 71° | 1.20

O=C(Oc1ccccc1)[C@@]12CCCC[C@@H]1NCC2:

- 1: O1-C2-O3-C4 1°; C2-O3-C4-C5 -125°; O1-C2-C10-C11 5°; C2 on C10 axial; C18 on C10 equatorial; N16 on C15 axial | 0.00
- 2: O1-C2-O3-C4 0°; C2-O3-C4-C5 -64°; O1-C2-C10-C11 9°; C2 on C10 axial; C18 on C10 equatorial; N16 on C15 axial | 0.07
- 3: O1-C2-O3-C4 1°; C2-O3-C4-C5 -103°; O1-C2-C10-C11 128°; C2 on C10 equatorial; C18 on C10 axial; N16 on C15 equatorial | 0.41
- 4: O1-C2-O3-C4 -2°; C2-O3-C4-C5 94°; O1-C2-C10-C11 -123°; C2 on C10 equatorial; C18 on C10 axial; N16 on C15 equatorial | 0.42
- 5: O1-C2-O3-C4 -2°; C2-O3-C4-C5 72°; O1-C2-C10-C11 -61°; C2 on C10 equatorial; C18 on C10 axial; N16 on C15 equatorial | 1.36

CN1COc2nn(B(O)OCCO)nc21:

- 1: N6-N7-B8-O9 0°; N7-B8-O9-H21 0°; N7-B8-O10-C11 -177°; B8-O10-C11-C12 -174°; O10-C11-C12-O13 -58°; hydrogen bond O9-H···N6 2.29 Å | 0.00
- 2: N6-N7-B8-O9 -178°; N7-B8-O9-H21 0°; N7-B8-O10-C11 -178°; B8-O10-C11-C12 -177°; O10-C11-C12-O13 -59°; hydrogen bond O9-H···N14 2.28 Å | 0.17
- 3: N6-N7-B8-O9 -178°; N7-B8-O9-H21 0°; N7-B8-O10-C11 -179°; B8-O10-C11-C12 -160°; O10-C11-C12-O13 -59°; hydrogen bond O9-H···N14 2.28 Å | 0.22
- 4: N6-N7-B8-O9 1°; N7-B8-O9-H21 0°; N7-B8-O10-C11 176°; B8-O10-C11-C12 -113°; O10-C11-C12-O13 -57°; hydrogen bond O9-H···N6 2.28 Å | 0.29
- 5: N6-N7-B8-O9 -179°; N7-B8-O9-H21 0°; N7-B8-O10-C11 5°; B8-O10-C11-C12 176°; O10-C11-C12-O13 -60°; hydrogen bond O9-H···N14 2.22 Å | 1.73